Conformers (calculated, gas phase, atoms numbered as in the SMILES, hydrogens last, from a machine-learned potential, ±0.4 kJ/mol)

COCC(O)(O)C(C)=O

conformer: shape, ΔE (kJ/mol)
1: C1-O2-C3-C4 176°; O2-C3-C4-O5 -75°; C3-C4-O5-H15 126°; C3-C4-O6-H16 145°; C3-C4-C7-C8 54°; hydrogen bond O5-H···O9 1.94 Å, 0.0
2: C1-O2-C3-C4 82°; O2-C3-C4-O5 -79°; C3-C4-O5-H15 131°; C3-C4-O6-H16 142°; C3-C4-C7-C8 53°; hydrogen bond O5-H···O9 1.93 Å, 0.4
3: C1-O2-C3-C4 -86°; O2-C3-C4-O5 75°; C3-C4-O5-H15 141°; C3-C4-O6-H16 38°; C3-C4-C7-C8 55°; hydrogen bond O5-H···O9 1.99 Å; hydrogen bond O6-H···O2 2.12 Å, 3.7
4: C1-O2-C3-C4 -179°; O2-C3-C4-O5 -62°; C3-C4-O5-H15 43°; C3-C4-O6-H16 -42°; C3-C4-C7-C8 180°; hydrogen bond O5-H···O2 2.25 Å; hydrogen bond O6-H···O2 2.25 Å, 3.9
5: C1-O2-C3-C4 173°; O2-C3-C4-O5 -43°; C3-C4-O5-H15 22°; C3-C4-O6-H16 -136°; C3-C4-C7-C8 -58°; hydrogen bond O5-H···O2 2.06 Å; hydrogen bond O6-H···O9 1.95 Å, 4.2

19
COCC(O)(O)C(C)=O conformer 1, 0.0 kJ/mol
C -0.003 -0.141 -2.699
O -0.433 -0.038 -1.360
C 0.486 0.675 -0.573
C -0.108 0.819 0.813
O -1.116 1.766 0.828
O 0.954 1.211 1.663
C -0.674 -0.518 1.339
C 0.239 -1.703 1.349
O -1.811 -0.541 1.756
H -0.758 -0.706 -3.238
H 0.956 -0.663 -2.766
H 0.102 0.848 -3.152
H 0.665 1.679 -0.968
H 1.444 0.147 -0.508
H -1.890 1.318 1.205
H 0.561 1.808 2.306
H -0.209 -2.508 1.923
H 0.391 -2.028 0.320
H 1.207 -1.426 1.762

19
COCC(O)(O)C(C)=O conformer 2, 0.4 kJ/mol
C 1.013 -2.138 -0.696
O 0.926 -1.260 0.415
C 1.207 0.086 0.116
C 0.007 0.819 -0.464
O -0.176 0.516 -1.805
O 0.259 2.202 -0.294
C -1.292 0.476 0.298
C -1.294 0.641 1.783
O -2.257 0.117 -0.343
H 0.194 -1.988 -1.398
H 0.972 -3.147 -0.297
H 1.958 -1.996 -1.225
H 1.487 0.568 1.050
H 2.034 0.182 -0.593
H -1.117 0.288 -1.890
H -0.081 2.629 -1.086
H -0.816 1.579 2.057
H -0.713 -0.175 2.213
H -2.311 0.602 2.158

19
COCC(O)(O)C(C)=O conformer 3, 3.7 kJ/mol
C 1.678 1.578 -1.597
O 1.125 1.574 -0.285
C 0.853 0.285 0.220
C -0.531 -0.185 -0.236
O -0.462 -0.552 -1.576
O -1.456 0.846 -0.008
C -1.073 -1.375 0.581
C -1.157 -1.240 2.071
O -1.440 -2.363 -0.014
H 1.950 2.607 -1.810
H 0.964 1.218 -2.334
H 2.573 0.954 -1.631
H 0.865 0.379 1.304
H 1.611 -0.434 -0.098
H -1.022 -1.336 -1.669
H -0.992 1.665 -0.224
H -1.802 -2.016 2.468
H -0.160 -1.354 2.499
H -1.525 -0.252 2.338

19
COCC(O)(O)C(C)=O conformer 4, 3.9 kJ/mol
C 0.424 -2.736 -1.396
O 0.742 -1.597 -0.622
C -0.354 -0.704 -0.524
C 0.156 0.451 0.315
O 0.514 0.003 1.597
O 1.227 1.088 -0.334
C -0.920 1.522 0.520
C -0.517 2.708 1.340
O -2.016 1.376 0.030
H 1.306 -3.368 -1.422
H -0.406 -3.288 -0.949
H 0.151 -2.448 -2.414
H -1.205 -1.181 -0.033
H -0.661 -0.349 -1.509
H 0.985 -0.830 1.480
H 1.786 0.393 -0.697
H -0.197 2.370 2.325
H 0.338 3.193 0.872
H -1.352 3.395 1.422

CN(C)c1cccnc1NN

1: C1-N2-C4-C5 18°; N8-C9-N10-N11 -17°; C9-N10-N11-H22 92°, 0.0
2: C1-N2-C4-C5 117°; N8-C9-N10-N11 127°; C9-N10-N11-H22 -36°, 16.9
3: C1-N2-C4-C5 -118°; N8-C9-N10-N11 -14°; C9-N10-N11-H22 90°, 24.1

O=C(Oc1cncc2ccccc12)c1ccccc1

1: O1-C2-O3-C4 3°; C2-O3-C4-C5 -102°; O1-C2-C14-C15 2°, 0.0
2: O1-C2-O3-C4 1°; C2-O3-C4-C5 -70°; O1-C2-C14-C15 2°, 1.6
3: O1-C2-O3-C4 -142°; C2-O3-C4-C5 42°; O1-C2-C14-C15 28°, 24.6
4: O1-C2-O3-C4 -141°; C2-O3-C4-C5 44°; O1-C2-C14-C15 28°, 24.7
5: O1-C2-O3-C4 151°; C2-O3-C4-C5 125°; O1-C2-C14-C15 140°, 27.5

CC(=O)Oc1ccc2nc(CN)[nH]c2c1

1: C1-C2-O4-C5 179°; C2-O4-C5-C6 123°; N9-C10-C11-N12 -155°; C10-C11-N12-H23 78°, 0.0
2: C1-C2-O4-C5 180°; C2-O4-C5-C6 -124°; N9-C10-C11-N12 -152°; C10-C11-N12-H23 -166°, 0.2
3: C1-C2-O4-C5 178°; C2-O4-C5-C6 -103°; N9-C10-C11-N12 155°; C10-C11-N12-H23 164°, 0.3
4: C1-C2-O4-C5 -179°; C2-O4-C5-C6 73°; N9-C10-C11-N12 -154°; C10-C11-N12-H23 -165°, 0.7
5: C1-C2-O4-C5 180°; C2-O4-C5-C6 -77°; N9-C10-C11-N12 -154°; C10-C11-N12-H23 77°, 0.8

C=C/C(=N/[C@@]1(F)C[C@@H](OCC)CCN1)c1nc[nH]n1

1: C1-C2-C3-N4 -179°; C3-N4-C5-F6 162°; C7-C8-O9-C10 -71°; C8-O9-C10-C11 -172°; C2-C3-C15-N16 73°; N4 on C5 equatorial; F6 on C5 axial; O9 on C8 equatorial, 0.0
2: C1-C2-C3-N4 -179°; C3-N4-C5-F6 160°; C7-C8-O9-C10 -163°; C8-O9-C10-C11 177°; C2-C3-C15-N16 -109°; N4 on C5 equatorial; F6 on C5 axial; O9 on C8 equatorial, 2.4
3: C1-C2-C3-N4 0°; C3-N4-C5-F6 38°; C7-C8-O9-C10 -82°; C8-O9-C10-C11 -83°; C2-C3-C15-N16 -130°; N4 on C5 equatorial; F6 on C5 axial; O9 on C8 equatorial; hydrogen bond N14-H···N16 2.18 Å, 7.5
4: C1-C2-C3-N4 -10°; C3-N4-C5-F6 161°; C7-C8-O9-C10 -73°; C8-O9-C10-C11 -175°; C2-C3-C15-N16 -119°; N4 on C5 equatorial; F6 on C5 axial; O9 on C8 equatorial, 8.8
5: C1-C2-C3-N4 179°; C3-N4-C5-F6 -30°; C7-C8-O9-C10 55°; C8-O9-C10-C11 172°; C2-C3-C15-N16 112°; N4 on C5 equatorial; F6 on C5 axial; O9 on C8 equatorial, 11.4

C=C/C(=N/[C@@]1(F)C[C@H](OCC)CCN1)c1nc[nH]n1

1: C1-C2-C3-N4 -179°; C3-N4-C5-F6 35°; C7-C8-O9-C10 75°; C8-O9-C10-C11 174°; C2-C3-C15-N16 -118°; N4 on C5 axial; F6 on C5 equatorial; O9 on C8 equatorial; hydrogen bond N14-H···N16 2.23 Å, 0.0
2: C1-C2-C3-N4 -180°; C3-N4-C5-F6 160°; C7-C8-O9-C10 59°; C8-O9-C10-C11 170°; C2-C3-C15-N16 73°; N4 on C5 equatorial; F6 on C5 axial; O9 on C8 axial, 2.1
3: C1-C2-C3-N4 -179°; C3-N4-C5-F6 35°; C7-C8-O9-C10 152°; C8-O9-C10-C11 -84°; C2-C3-C15-N16 -118°; N4 on C5 axial; F6 on C5 equatorial; O9 on C8 equatorial; hydrogen bond N14-H···N16 2.24 Å, 5.1
4: C1-C2-C3-N4 178°; C3-N4-C5-F6 -29°; C7-C8-O9-C10 80°; C8-O9-C10-C11 81°; C2-C3-C15-N16 112°; N4 on C5 axial; F6 on C5 equatorial; O9 on C8 equatorial, 9.4
5: C1-C2-C3-N4 -179°; C3-N4-C5-F6 160°; C7-C8-O9-C10 77°; C8-O9-C10-C11 86°; C2-C3-C15-N16 72°; N4 on C5 equatorial; F6 on C5 axial; O9 on C8 axial, 9.9